# Computed bond dissociation enthalpies (isolated molecules, 298.15 K, ±0.6 kcal/mol)

## C=Cc1c(NO)c(OC(F)(F)F)cc2sccc12

bond: radicals formed; bond dissociation enthalpy (kcal/mol)
N-O: C=Cc1c([NH])c(OC(F)(F)F)cc2sccc12 + [OH]; 46.8
C-O: C=Cc1c(NO)c([O])cc2sccc12 + F[C](F)F; 73.6
O-H: C=Cc1c(N[O])c(OC(F)(F)F)cc2sccc12 + [H]; 73.9
N-H: C=Cc1c([N]O)c(OC(F)(F)F)cc2sccc12 + [H]; 82.1
C-N: C=Cc1[c]c(OC(F)(F)F)cc2sccc12 + [NH]O; 82.9
C-H: C=[C]c1c(NO)c(OC(F)(F)F)cc2sccc12 + [H]; 98.7
C-O: C=Cc1c(NO)[c]cc2sccc12 + [O]C(F)(F)F; 109.0
C-H: [CH]=Cc1c(NO)c(OC(F)(F)F)cc2sccc12 + [H]; 110.4
C-H: C=Cc1c(NO)c(OC(F)(F)F)[c]c2sccc12 + [H]; 115.2
C-C: [CH]=C + ONc1[c]c2ccsc2cc1OC(F)(F)F; 115.5
C-H: C=Cc1c(NO)c(OC(F)(F)F)cc2sc[c]c12 + [H]; 115.7
C-H: C=Cc1c(NO)c(OC(F)(F)F)cc2s[c]cc12 + [H]; 117.3
C-F: C=Cc1c(NO)c(O[C](F)F)cc2sccc12 + [F]; 127.7

## C=Cc1c([Si](C)(C)C)cnc2c(CC)nsc12

C-C: [CH2]c1nsc2c(C=C)c([Si](C)(C)C)cnc12 + [CH3]; 78.5
C-H: C=Cc1c([Si](C)(C)C)cnc2c([CH]C)nsc12 + [H]; 86.7
C-Si: C=Cc1c([Si](C)C)cnc2c(CC)nsc12 + [CH3]; 90.7
C-H: C=[C]c1c([Si](C)(C)C)cnc2c(CC)nsc12 + [H]; 100.2
C-H: [CH2][Si](C)(C)c1cnc2c(CC)nsc2c1C=C + [H]; 100.6
C-H: [CH2]Cc1nsc2c(C=C)c([Si](C)(C)C)cnc12 + [H]; 102.1
C-Si: C=Cc1[c]cnc2c(CC)nsc12 + C[Si](C)C; 103.6
C-C: C=Cc1c([Si](C)(C)C)cnc2[c]nsc12 + [CH2]C; 104.3
C-H: C=Cc1c([Si](C)(C)C)[c]nc2c(CC)nsc12 + [H]; 108.5
C-H: [CH]=Cc1c([Si](C)(C)C)cnc2c(CC)nsc12 + [H]; 111.3
C-C: [CH]=C + CCc1nsc2[c]c([Si](C)(C)C)cnc12; 113.3

## C=Cc1c[nH]c(OCF)c1C(C)=O

C-O: C=Cc1c[nH]c([O])c1C(C)=O + [CH2]F; 53.4
N-H: C=CC1=C[N]C(OCF)=C1C(C)=O + [H]; 80.8
C-C: C=Cc1c[nH]c(OCF)c1[C]=O + [CH3]; 83.7
C-H: [CH2]C(=O)c1c(C=C)c[nH]c1OCF + [H]; 95.7
C-H: C=Cc1c[nH]c(O[CH]F)c1C(C)=O + [H]; 101.7
C-H: C=[C]c1c[nH]c(OCF)c1C(C)=O + [H]; 102.1
C-O: C=Cc1c[nH][c]c1C(C)=O + [O]CF; 102.5
C-C: C=Cc1[c]c(OCF)[nH]c1 + C[C]=O; 105.5
C-H: [CH]=Cc1c[nH]c(OCF)c1C(C)=O + [H]; 110.7
C-F: [CH2]Oc1[nH]cc(C=C)c1C(C)=O + [F]; 116.6
C-H: C=Cc1[c][nH]c(OCF)c1C(C)=O + [H]; 119.7
C-C: [CH]=C + CC(=O)c1[c]c[nH]c1OCF; 120.1

## C=Cc1cc(C(N(C)C)n2ccc(C(=O)SC)n2)cnc1SC

C-N: C=Cc1cc([CH]n2ccc(C(=O)SC)n2)cnc1SC + C[N]C; 67.1
C-S: C=Cc1cc(C(N(C)C)n2ccc(C(=O)SC)n2)cnc1[S] + [CH3]; 73.3
C-S: C=Cc1cc(C(N(C)C)n2ccc([C]=O)n2)cnc1SC + C[S]; 76.9
C-S: C=Cc1cc(C(N(C)C)n2ccc(C(=O)[S])n2)cnc1SC + [CH3]; 77.1
C-N: C=Cc1cc(C([N]C)n2ccc(C(=O)SC)n2)cnc1SC + [CH3]; 80.5
C-H: C=Cc1cc([C](N(C)C)n2ccc(C(=O)SC)n2)cnc1SC + [H]; 82.6
C-N: C=Cc1cc([CH]N(C)C)cnc1SC + CSC(=O)C1=N[N]C=C1; 82.8
C-S: C=Cc1[c]ncc(C(N(C)C)n2ccc(C(=O)SC)n2)c1 + C[S]; 83.5
C-H: [CH2]N(C)C(c1cnc(SC)c(C=C)c1)n1ccc(C(=O)SC)n1 + [H]; 92.6
C-H: [CH2]Sc1ncc(C(N(C)C)n2ccc(C(=O)SC)n2)cc1C=C + [H]; 94.9
C-H: [CH2]SC(=O)c1ccn(C(c2cnc(SC)c(C=C)c2)N(C)C)n1 + [H]; 95.2
C-C: C=Cc1c[c]cnc1SC + CSC(=O)c1ccn([CH]N(C)C)n1; 97.6
C-H: C=[C]c1cc(C(N(C)C)n2ccc(C(=O)SC)n2)cnc1SC + [H]; 101.9
C-C: C=Cc1cc(C(N(C)C)n2cc[c]n2)cnc1SC + CS[C]=O; 102.5
C-H: C=Cc1cc(C(N(C)C)n2ccc(C(=O)SC)n2)[c]nc1SC + [H]; 108.0
C-H: [CH]=Cc1cc(C(N(C)C)n2ccc(C(=O)SC)n2)cnc1SC + [H]; 112.2
C-H: C=Cc1[c]c(C(N(C)C)n2ccc(C(=O)SC)n2)cnc1SC + [H]; 112.4
C-C: [CH]=C + CSC(=O)c1ccn(C(c2c[c]c(SC)nc2)N(C)C)n1; 116.5
C-H: C=Cc1cc(C(N(C)C)n2[c]cc(C(=O)SC)n2)cnc1SC + [H]; 119.5
C-H: C=Cc1cc(C(N(C)C)n2c[c]c(C(=O)SC)n2)cnc1SC + [H]; 121.3